Calculated bond strengths (isolated molecules, 298.15 K, ±0.03 eV):

**COC(=O)c1cccnc1C(=O)OC**

bond: radicals formed; bond dissociation enthalpy (eV)
C-H: COC(=O)c1c[c]cnc1C(=O)OC + [H] (hydrogen atom); 4.932
C-H: COC(=O)c1[c]ccnc1C(=O)OC + [H] (hydrogen atom); 4.912
C-H: COC(=O)c1cc[c]nc1C(=O)OC + [H] (hydrogen atom); 4.685
C-C: CO[C]=O + COC(=O)c1[c]cccn1; 4.520
C-H: [CH2]OC(=O)c1ncccc1C(=O)OC + [H] (hydrogen atom); 4.322
C-H: [CH2]OC(=O)c1cccnc1C(=O)OC + [H] (hydrogen atom); 4.321
C-O: C[O] (methoxy radical) + COC(=O)c1ncccc1[C]=O; 4.282
C-C: COC(=O)c1[c]nccc1 + CO[C]=O; 4.161
C-O: COC(=O)c1cccnc1[C]=O + C[O] (methoxy radical); 4.131
C-O: [CH3] (methyl radical) + COC(=O)c1ncccc1C([O])=O; 3.861
C-O: COC(=O)c1cccnc1C([O])=O + [CH3] (methyl radical); 3.834

**C#Cc1ccc(CCCc2ncsn2)nn1**

C-C: [C]#C + [c]1ccc(CCCc2ncsn2)nn1; 5.823
C-H: [C]#Cc1ccc(CCCc2ncsn2)nn1 + [H] (hydrogen atom); 5.747
C-H: C#Cc1ccc(CCCc2n[c]sn2)nn1 + [H] (hydrogen atom); 4.879
C-H: C#Cc1[c]cc(CCCc2ncsn2)nn1 + [H] (hydrogen atom); 4.849
C-H: C#Cc1c[c]c(CCCc2ncsn2)nn1 + [H] (hydrogen atom); 4.840
C-C: C#Cc1ccc(CC[CH2])nn1 + [c]1ncsn1; 4.738
C-C: C#Cc1cc[c]nn1 + [CH2]CCc1ncsn1; 4.489
C-H: C#Cc1ccc(C[CH]Cc2ncsn2)nn1 + [H] (hydrogen atom); 4.339
C-H: C#Cc1ccc(CC[CH]c2ncsn2)nn1 + [H] (hydrogen atom); 3.901
C-H: C#Cc1ccc([CH]CCc2ncsn2)nn1 + [H] (hydrogen atom); 3.846
C-C: C#Cc1ccc(C[CH2])nn1 + [CH2]c1ncsn1; 3.576
C-C: C#Cc1ccc([CH2])nn1 + [CH2]Cc1ncsn1; 3.516

**CC(CCCO)OC(=O)CCl**

O-H: CC(CCC[O])OC(=O)CCl + [H] (hydrogen atom); 4.594
C-H: [CH2]C(CCCO)OC(=O)CCl + [H] (hydrogen atom); 4.476
C-H: C[C](CCCO)OC(=O)CCl + [H] (hydrogen atom); 4.328
C-H: CC([CH]CCO)OC(=O)CCl + [H] (hydrogen atom); 4.316
C-O: CC([O])CCCO + O=[C]CCl; 4.311
C-H: CC(C[CH]CO)OC(=O)CCl + [H] (hydrogen atom); 4.289
C-H: CC(CC[CH]O)OC(=O)CCl + [H] (hydrogen atom); 4.135
C-O: [CH2]CCC(C)OC(=O)CCl + [OH] (hydroxyl radical); 4.132
C-O: C[CH]CCCO + [O]C(=O)CCl; 4.041
C-H: CC(CCCO)OC(=O)[CH]Cl + [H] (hydrogen atom); 3.996
C-C: [CH2]C(C)OC(=O)CCl + [CH2]CO; 3.977
C-C: C[CH]OC(=O)CCl + [CH2]CCO; 3.938
C-C: [CH3] (methyl radical) + O=C(CCl)O[CH]CCCO; 3.909
C-C: [CH2]CC(C)OC(=O)CCl + [CH2]O; 3.811
C-C: CC(CCCO)O[C]=O + [CH2]Cl; 3.806
C-Cl: [CH2]C(=O)OC(C)CCCO + [Cl] (chlorine atom); 3.355